Calculated enthalpies of homolysis (isolated molecules, 298.15 K, from a machine-learned potential, ±2 kJ/mol)

**C#CCC(=O)c1cccc(C(C)(C)C)c1**

bond: radicals formed | enthalpy of homolysis (kJ/mol)
C-C: C#C[CH2] + CC(C)(C)c1cccc([C]=O)c1 | 300
C-C: C#CCC(=O)c1cccc([C](C)C)c1 + methyl radical, [CH3] | 320
C-H: C#C[CH]C(=O)c1cccc(C(C)(C)C)c1 + hydrogen atom, [H] | 359
C-C: C#CCC(=O)c1c[c]ccc1 + tert-butyl radical, C[C](C)C | 415
C-C: C#CC[C]=O + CC(C)(C)c1c[c]ccc1 | 415
C-H: C#CCC(=O)c1cccc(C([CH2])(C)C)c1 + hydrogen atom, [H] | 428
C-H: C#CCC(=O)c1[c]c(C(C)(C)C)ccc1 + hydrogen atom, [H] | 462
C-H: C#CCC(=O)c1cc[c]c(C(C)(C)C)c1 + hydrogen atom, [H] | 466
C-H: C#CCC(=O)c1c[c]cc(C(C)(C)C)c1 + hydrogen atom, [H] | 471
C-H: C#CCC(=O)c1[c]ccc(C(C)(C)C)c1 + hydrogen atom, [H] | 471
C-C: [C]#C + [CH2]C(=O)c1cccc(C(C)(C)C)c1 | 495
C-H: [C]#CCC(=O)c1cccc(C(C)(C)C)c1 + hydrogen atom, [H] | 559

**C#CCC(=O)c1cccc(C(C)=O)c1**

C-C: C#C[CH2] + CC(=O)c1cccc([C]=O)c1 | 301
C-H: C#C[CH]C(=O)c1cccc(C(C)=O)c1 + hydrogen atom, [H] | 358
C-C: C#CCC(=O)c1cccc([C]=O)c1 + methyl radical, [CH3] | 358
C-H: C#CCC(=O)c1cccc(C([CH2])=O)c1 + hydrogen atom, [H] | 404
C-C: C#CCC(=O)c1c[c]ccc1 + acetyl radical, C[C]=O | 410
C-C: C#CC[C]=O + CC(=O)c1c[c]ccc1 | 414
C-H: C#CCC(=O)c1[c]c(C(C)=O)ccc1 + hydrogen atom, [H] | 465
C-H: C#CCC(=O)c1cc[c]c(C(C)=O)c1 + hydrogen atom, [H] | 470
C-H: C#CCC(=O)c1[c]ccc(C(C)=O)c1 + hydrogen atom, [H] | 470
C-H: C#CCC(=O)c1c[c]cc(C(C)=O)c1 + hydrogen atom, [H] | 473
C-C: [C]#C + [CH2]C(=O)c1cccc(C(C)=O)c1 | 493
C-H: [C]#CCC(=O)c1cccc(C(C)=O)c1 + hydrogen atom, [H] | 560

**C#CCC(=O)c1cccc(C(C)C)c1**

C-C: C#C[CH2] + CC(C)c1cccc([C]=O)c1 | 299
C-C: C#CCC(=O)c1cccc([CH]C)c1 + methyl radical, [CH3] | 325
C-H: C#C[CH]C(=O)c1cccc(C(C)C)c1 + hydrogen atom, [H] | 359
C-H: C#CCC(=O)c1cccc([C](C)C)c1 + hydrogen atom, [H] | 365
C-C: C#CC[C]=O + CC(C)c1c[c]ccc1 | 415
C-C: C#CCC(=O)c1c[c]ccc1 + isopropyl radical, C[CH]C | 424
C-H: C#CCC(=O)c1cccc(C([CH2])C)c1 + hydrogen atom, [H] | 426
C-H: C#CCC(=O)c1[c]c(C(C)C)ccc1 + hydrogen atom, [H] | 465
C-H: C#CCC(=O)c1cc[c]c(C(C)C)c1 + hydrogen atom, [H] | 470
C-H: C#CCC(=O)c1c[c]cc(C(C)C)c1 + hydrogen atom, [H] | 471
C-H: C#CCC(=O)c1[c]ccc(C(C)C)c1 + hydrogen atom, [H] | 471
C-C: [C]#C + [CH2]C(=O)c1cccc(C(C)C)c1 | 494
C-H: [C]#CCC(=O)c1cccc(C(C)C)c1 + hydrogen atom, [H] | 559